One bond to hydrogen stretched or pressed: computed positions (Å) and forces (eV/Å, ±0.009); atoms in the order of the SMILES, hydrogens last

molecule,bond,relaxed length (Å),length (Å),"force on H, away from its neighbour (eV/Å)",energy above the relaxed shape (eV)
OC[C@H]1C=C(CF)C1,C6–H14,1.09,1.20,-2.59,0.16

OC[C@H]1C=C(CF)C1

{"atoms": ["O", "C", "C", "C", "C", "C", "F", "C", "H", "H", "H", "H", "H", "H", "H", "H", "H"],
 "positions": [[2.24, -0.53, -0.71], [1.34, -0.1, -1.71], [-0.04, 0.24, -1.17], [-0.71, -0.82, -0.31], [-0.72, -0.04, 0.79], [-1.2, -0.23, 2.18], [-2.14, 0.74, 2.49], [-0.07, 1.14, 0.1], [1.81, -1.22, -0.2], [1.24, -0.86, -2.5], [1.79, 0.79, -2.16], [-0.66, 0.61, -1.99], [-1.05, -1.82, -0.51], [-0.3, -0.12, 2.96], [-1.67, -1.21, 2.3], [0.92, 1.41, 0.48], [-0.7, 2.03, 0.02]],
 "forces": [[0.0, 0.0, 0.0], [-0.01, 0.0, 0.0], [-0.02, -0.01, 0.0], [0.01, -0.03, -0.04], [0.07, 0.07, 0.14], [1.7, 0.33, 1.51], [0.13, -0.1, 0.0], [0.0, -0.01, 0.01], [0.0, 0.0, -0.01], [0.0, 0.01, 0.0], [0.0, -0.01, 0.0], [0.0, 0.0, 0.0], [0.0, 0.0, 0.01], [-1.93, -0.27, -1.71], [0.05, 0.01, 0.08], [0.0, 0.0, 0.0], [-0.01, 0.0, 0.0]]}